# Reaction thermochemistry, calculated (isolated molecules, 298.15 K, from a machine-learned potential, ±0.03 eV)

| reaction | reaction enthalpy (eV) |
| --- | --- |
| CC(=O)OC(=O)C=CCO → CC(=O)OC(=O)C=CC=O + hydrogen ([H][H]) | 0.767 |
| CC(=O)OC(=O)C=CCO + methane (C) → CC(=O)OC=O + CC=CCO | 0.315 |
| CC(=O)OC(O)C=CC(=O)C(C)=O + hydrogen bromide (Br) → CC(=O)OC(O)C(Br)CC(=O)C(C)=O | -0.728 |
| CC(=O)OC(O)C=CC(=O)C(C)=O + water (O) → CC(=O)OC(O)C=CC(=O)C(C)(O)O | -0.354 |
| CC(=O)OC(O)C=CC=O + water (O) → CC(=O)OC(O)C=CC(O)O | -0.173 |
| CC(=O)OC(O)C=CC=O + hydrogen chloride (Cl) → CC(=O)OC(O)CC(Cl)C=O | -0.608 |
| CC(C)(C)C(O)C=CC(=O)CC(=O)O + methylamine (CN) → CNC(=O)CC(=O)C=CC(O)C(C)(C)C + water (O) | -0.365 |
| CC(C)(C)C(O)C=CC(=O)CC(=O)O + bromine (BrBr) → CC(C)(C)C(O)C(Br)C(Br)C(=O)CC(=O)O | -0.885 |
| CC(C)(C)C(O)C=CC(=O)S(C)(=O)=O + methane (C) → ethane (CC) + CC(C)C(O)C=CC(=O)S(C)(=O)=O | 0.221 |
| CC(C)(C)C(O)C=CC(=O)S(C)(=O)=O → CC(C)(C)C(=O)C=CC(=O)S(C)(=O)=O + hydrogen ([H][H]) | 0.708 |
| CC(C)(C)C(O)C=CC(=O)[N+](=O)[O-] + water (O) → CC(C)(C)C(O)C=CC(=O)O + O=[NH+][O-] | -0.426 |
| CC(C)(C)C(O)C=CC(=O)[N+](=O)[O-] + chlorine (ClCl) → CC(C)(C)C(O)(Cl)C=CC(=O)[N+](=O)[O-] + hydrogen chloride (Cl) | -1.384 |
| CC(C)C(=O)C=CC(O)B(O)O + hydrogen chloride (Cl) → CC(C)C(=O)CC(Cl)C(O)B(O)O | -0.409 |
| CC(C)C(=O)C=CC(O)B(O)O + hydrogen bromide (Br) → CC(C)C(=O)CC(Br)C(O)B(O)O | -0.660 |
| CC(O)C=CC(=O)C#N + hydrogen bromide (Br) → CC(O)CC(Br)C(=O)C#N | -0.536 |
| CC(O)C=CC(=O)Cl + chlorine (ClCl) → O=C(Cl)C=CC(O)CCl + hydrogen chloride (Cl) | -1.234 |
| CC(O)C=CC(=O)Cl + water (O) → CC(O)CC(O)C(=O)Cl | -0.439 |
| CC(O)C=CC(=O)P(C)C + chlorine (ClCl) → CP(C)C(=O)C=CC(C)(O)Cl + hydrogen chloride (Cl) | -1.436 |
| CC(O)C=CC(=O)P(C)C + hydroxylamine (NO) → CC(O)C=CC(=NO)P(C)C + water (O) | -0.554 |
| CCC(=O)C=CC(O)C=O + hydroxylamine (NO) → CCC(C=CC(O)C=O)=NO + water (O) | -0.478 |
| CCC(=O)C=CC(O)C=O + hydrogen chloride (Cl) → CCC(=O)CC(Cl)C(O)C=O | -0.604 |
| CCC(O)C=CC(=O)C(C)=O + water (O) → CCC(O)C=CC(=O)C(C)(O)O | -0.355 |
| CCC(O)C=CC(=O)C(C)=O + hydrogen chloride (Cl) → CCC(O)CC(Cl)C(=O)C(C)=O | -0.545 |